**Calculated geometry of COC(=O)CC(=O)/C=C\CF, C7H9FO3 (gas phase, Å, at the energy minimum)**

20
C7H9FO3
H -0.358 2.082 -2.978
H 0.478 3.632 -2.672
C -0.206 -1.411 0.425
H -1.450 -3.085 0.603
O 0.991 0.048 -2.046
O -0.202 0.361 1.984
C 0.577 2.553 -2.689
H -1.102 -1.659 3.141
C -1.137 -2.148 1.047
H 1.360 2.247 -3.377
H 1.695 1.446 0.817
C 1.102 0.867 -1.169
C -1.815 -1.820 2.336
C 1.437 0.547 0.268
C 0.275 -0.134 0.981
H 0.220 -1.745 -0.510
O 0.925 2.180 -1.348
F -2.634 -2.887 2.683
H -2.435 -0.928 2.251
H 2.278 -0.146 0.252

Rotational constants (GHz): 2.754, 0.433, 0.413